# Reaction energies (computed, isolated molecules, 298.15 K, from a machine-learned potential, ±0.6 kcal/mol)

{"reaction": "CC(C=O)CCCN + methane (C) -> CCC(C)C=O + ethylamine (CCN)", "type": "exchange of groups with methane", "delta_h_kcal_per_mol": 2.9}
{"reaction": "CC(C=O)CCCN + hydroxylamine (NO) -> CC(C=NO)CCCN + water (O)", "type": "oxime formation", "delta_h_kcal_per_mol": -12.7}
{"reaction": "CC(C=O)CCCN + hydrogen ([H][H]) -> CC(CO)CCCN", "type": "hydrogenation of the C=O bond", "delta_h_kcal_per_mol": -16.5}
{"reaction": "CC(C=O)CCCN + chlorine (ClCl) -> CC(C=O)CC(Cl)CN + hydrogen chloride (Cl)", "type": "chlorination of a saturated carbon", "delta_h_kcal_per_mol": -32.4}
{"reaction": "CC(C=O)CCCN + chlorine (ClCl) -> CC(C=O)CCC(N)Cl + hydrogen chloride (Cl)", "type": "chlorination of a saturated carbon", "delta_h_kcal_per_mol": -36.2}
{"reaction": "CC(C=O)CCCN + water (O) -> CC(CCCN)C(O)O", "type": "hydration of the carbonyl group", "delta_h_kcal_per_mol": -7.4}
{"reaction": "CC(C=O)CCCN + methanol (CO) -> COC(O)C(C)CCCN", "type": "addition of methanol to the carbonyl group", "delta_h_kcal_per_mol": -11.1}
{"reaction": "CC(C=O)CCCN + hydrogen peroxide (OO) -> CC(CCCN)C(=O)O + water (O)", "type": "oxidation of the C(=O)-H group with hydrogen peroxide", "delta_h_kcal_per_mol": -88.5}